## Reaction energies (calculated, gas phase, 298.15 K, ±0.017 to 0.03 eV)

reaction,ΔH (eV),ΔG (eV)
COC(=O)CNO = COC(=O)C=NO + hydrogen ([H][H]),0.777,0.407
methanol (CO) + O=C(O)C=NO = COC(=O)C=NO + water (O),-0.205,-0.172
CC=NO + methyl formate (COC=O) = COC(=O)C=NO + methane (C),-0.155,-0.072
C=NO + methyl acetate (COC(C)=O) = COC(=O)C=NO + methane (C),-0.052,0.051
COC(Cl)C=NO + hydrogen chloride (Cl) = COCC=NO + chlorine (ClCl),1.406,1.377
CC=NO + dimethyl ether (COC) = COCC=NO + methane (C),-0.145,-0.087
C=NO + CCOC = COCC=NO + methane (C),-0.213,-0.144
ON=CCOCCl + hydrogen chloride (Cl) = COCC=NO + chlorine (ClCl),1.374,1.341
C=NO + COc1ccc(C)cc1 = COc1ccc(C=NO)cc1 + methane (C),-0.406,-0.297
COc1ccc(C=NO)c(Cl)c1 + hydrogen chloride (Cl) = COc1ccc(C=NO)cc1 + chlorine (ClCl),1.232,1.214
COc1ccc(C=NO)c([N+](=O)[O-])c1 + water (O) = COc1ccc(C=NO)cc1 + nitric acid (O[N+](=O)[O-]),1.136,1.071
COc1ccc(CNO)cc1 = COc1ccc(C=NO)cc1 + hydrogen ([H][H]),0.481,0.112
CP(C)CNO = CP(C)C=NO + hydrogen ([H][H]),0.612,0.250
CP(C=NO)CCl + hydrogen chloride (Cl) = CP(C)C=NO + chlorine (ClCl),1.138,1.118
Cc1ccc(C=NO)cc1Cl + hydrogen chloride (Cl) = Cc1ccc(C=NO)cc1 + chlorine (ClCl),1.299,1.252
C=NO + Cc1ccc(C)cc1 = Cc1ccc(C=NO)cc1 + methane (C),-0.382,-0.297
Cc1ccc(CNO)cc1 = Cc1ccc(C=NO)cc1 + hydrogen ([H][H]),0.485,0.123
ON=Cc1ccc(CCl)cc1 + hydrogen chloride (Cl) = Cc1ccc(C=NO)cc1 + chlorine (ClCl),1.169,1.123
hydrogen cyanide (C#N) + CC=NO = N#CC=NO + methane (C),-0.102,-0.078
C=NO + acetonitrile (CC#N) = N#CC=NO + methane (C),0.043,0.090
NC(=O)C=NO = N#CC=NO + water (O),0.988,0.522
N#CCNO = N#CC=NO + hydrogen ([H][H]),0.725,0.364
N#CC(Cl)C=NO + hydrogen chloride (Cl) = N#CCC=NO + chlorine (ClCl),0.928,0.910
N#CCCNO = N#CCC=NO + hydrogen ([H][H]),0.725,0.346
C=NO + CCC#N = N#CCC=NO + methane (C),-0.185,-0.113
NC(=O)CC=NO = N#CCC=NO + water (O),0.859,0.346
hydrogen cyanide (C#N) + Cc1ccc(C=NO)cc1 = N#Cc1ccc(C=NO)cc1 + methane (C),-0.366,-0.314
N#Cc1ccc(C=NO)cc1Cl + hydrogen chloride (Cl) = N#Cc1ccc(C=NO)cc1 + chlorine (ClCl),1.172,1.148
C=NO + Cc1ccc(C#N)cc1 = N#Cc1ccc(C=NO)cc1 + methane (C),-0.326,-0.219
NC(=O)c1ccc(C=NO)cc1 = N#Cc1ccc(C=NO)cc1 + water (O),0.767,0.277